Calculated electron affinities of radicals (isolated molecules, 298.15 K, ±2 kJ/mol):

{"radical": "CC(C)(C)C1CO[C](C#N)C1", "anion": "CC(C)(C)C1CO[C-](C#N)C1", "electron_affinity_kj_per_mol": 100.9}
{"radical": "CC(C)(C)C1CC([NH])CO1", "anion": "CC(C)(C)C1CC([NH-])CO1", "electron_affinity_kj_per_mol": 104.0}
{"radical": "CC(C)(C)C1C[C](C#N)CO1", "anion": "CC(C)(C)C1C[C-](C#N)CO1", "electron_affinity_kj_per_mol": 150.1}
{"radical": "[CH2]C(=O)OC1COC(c2ccccc2)C1", "anion": "[CH2-]C(=O)OC1COC(c2ccccc2)C1", "electron_affinity_kj_per_mol": 194.7}
{"radical": "[CH2]C(=O)OC1CC(OC(C)=O)CO1", "anion": "[CH2-]C(=O)OC1CC(OC(C)=O)CO1", "electron_affinity_kj_per_mol": 196.6}
{"radical": "[CH2]C(=O)OC1COC(N)C1", "anion": "[CH2-]C(=O)OC1COC(N)C1", "electron_affinity_kj_per_mol": 198.9}
{"radical": "[CH2]C(=O)OC1COC(OC(C)=O)C1", "anion": "[CH2-]C(=O)OC1COC(OC(C)=O)C1", "electron_affinity_kj_per_mol": 201.1}
{"radical": "CC(C)(C)C1CC(C[O])CO1", "anion": "CC(C)(C)C1CC(C[O-])CO1", "electron_affinity_kj_per_mol": 207.3}